## Conformers of NCC[C@H](N)CCl (calculated, gas phase, atoms numbered as in the SMILES, hydrogens last, ±0.4 kJ/mol)

| conformer | shape | relative energy (kJ/mol) |
| --- | --- | --- |
| 1 | H8-N1-C2-C3 62°; N1-C2-C3-C4 65°; C2-C3-C4-N5 -74°; C3-C4-N5-H15 179°; C3-C4-C6-Cl7 -176°; hydrogen bond N5-H···N1 2.22 Å | 0.0 |
| 2 | H8-N1-C2-C3 169°; N1-C2-C3-C4 -68°; C2-C3-C4-N5 -71°; C3-C4-N5-H15 170°; C3-C4-C6-Cl7 62° | 3.2 |
| 3 | H8-N1-C2-C3 177°; N1-C2-C3-C4 76°; C2-C3-C4-N5 -64°; C3-C4-N5-H15 -177°; C3-C4-C6-Cl7 -67°; hydrogen bond N1-H···N5 2.29 Å | 4.7 |
| 4 | H8-N1-C2-C3 -178°; N1-C2-C3-C4 -52°; C2-C3-C4-N5 -53°; C3-C4-N5-H15 73°; C3-C4-C6-Cl7 -60° | 6.9 |
| 5 | H8-N1-C2-C3 -175°; N1-C2-C3-C4 -69°; C2-C3-C4-N5 63°; C3-C4-N5-H15 43°; C3-C4-C6-Cl7 -62°; hydrogen bond N1-H···N5 2.30 Å | 7.1 |